## Calculated isomers of C7H9NO3S (isolated molecules, 298.15 K, machine-learned potential, ±0.9 kJ/mol)

isomer                              ΔH relative to the lowest isomer listed (kJ/mol)
CC#C[C@@H]1NC(=O)[C@@H]1S(C)(=O)=O  11
CC#C[C@@H]1NC(=O)[C@H]1S(C)(=O)=O   0